Reaction thermochemistry, computed (isolated molecules, 298.15 K, machine-learned potential, ±3 kJ/mol)

reaction	reaction enthalpy (kJ/mol)	ΔG (kJ/mol)
CC(C)CNC(=O)NCC(F)(F)F + O → CC(C)CNC(=O)O + NCC(F)(F)F	4.0	-4.3
CC(C)CNC(=O)NCC(F)(F)F + O → CC(C)CN + O=C(O)NCC(F)(F)F	20.6	12.6
NS(=O)(=O)c1cncc(B(O)O)c1 + O[N+](=O)[O-] → NS(=O)(=O)c1cncc(B(O)O)c1[N+](=O)[O-] + O	-101.9	-90.4
NS(=O)(=O)c1cncc(B(O)O)c1 + ClCl → NS(=O)(=O)c1cnc(Cl)c(B(O)O)c1 + Cl	-108.1	-104.5